**Computed reaction thermochemistry (isolated molecules, 298.15 K, ±0.6 kcal/mol)**

reaction: type; reaction enthalpy (kcal/mol)
Fc1coc(Cl)c1F + Cl → Fc1cocc1F + ClCl: reverse of the chlorination of the aromatic ring; 24.9
O=[N+]([O-])c1occ(F)c1F + O → Fc1cocc1F + O[N+](=O)[O-]: reverse of the nitration of the aromatic ring with nitric acid; 21.4
N#Cc1ccoc1Cl + Cl → N#Cc1ccoc1 + ClCl: reverse of the chlorination of the aromatic ring; 25.3
N#Cc1cocc1Cl + Cl → N#Cc1ccoc1 + ClCl: reverse of the chlorination of the aromatic ring; 24.1
N#Cc1cocc1-c1ccc(Cl)cc1 + Cl → N#Cc1cocc1-c1ccccc1 + ClCl: reverse of the chlorination of the aromatic ring; 29.1
N#Cc1cocc1-c1ccc([N+](=O)[O-])cc1 + O → N#Cc1cocc1-c1ccccc1 + O[N+](=O)[O-]: reverse of the nitration of the aromatic ring with nitric acid; 29.8